# Calculated proton affinities (isolated molecules, 298.15 K, from a machine-learned potential, ±0.02 eV)

## NCC(CC1CC1)C1CC1

| ion formed | atom | proton affinity (eV) |
| --- | --- | --- |
| [NH3+]CC(CC1CC1)C1CC1 | N | 9.866 |

## NCC(CC1CCC1)C(N)=O

| ion formed | atom | proton affinity (eV) |
| --- | --- | --- |
| NC(=O)C(C[NH3+])CC1CCC1 | N | 10.068 |

## NCC(CC1CCC1)C1CO1

| ion formed | atom | proton affinity (eV) |
| --- | --- | --- |
| [NH3+]CC(CC1CCC1)C1CO1 | N | 9.961 |

## NCC(CC1CCC1)c1ccccc1

| ion formed | atom | proton affinity (eV) |
| --- | --- | --- |
| [NH3+]CC(CC1CCC1)c1ccccc1 | N | 9.810 |

## NCC(CC=O)c1ccc([N+](=O)[O-])cc1

| ion formed | atom | proton affinity (eV) |
| --- | --- | --- |
| [NH3+]CC(CC=O)c1ccc([N+](=O)[O-])cc1 | N | 9.682 |

## NCC(CCCl)OC(F)(F)F

| ion formed | atom | proton affinity (eV) |
| --- | --- | --- |
| [NH3+]CC(CCCl)OC(F)(F)F | N | 9.442 |